# Computed reaction energies (gas phase, 298.15 K, from a machine-learned potential, ±3 kJ/mol)

reaction                                                                                    type                                             reaction enthalpy (kJ/mol)
O=C(C=CCF)CCO + hydrogen chloride, Cl → O=C(CCO)CC(Cl)CF                                    addition of hydrogen chloride to the C=C bond    -58
C#CCC(=O)Nc1cccc(N)c1 + chlorine, ClCl → C#CC(Cl)C(=O)Nc1cccc(N)c1 + hydrogen chloride, Cl  chlorination of a saturated carbon               -93
C=C(C)C(=C)C=CCO + hydrogen bromide, Br → C=C(C=CCO)C(C)CBr                                 addition of hydrogen bromide to the C=C bond     -60
O=C(O)c1cc(Cl)on1 + methylamine, CN → CNC(=O)c1cc(Cl)on1 + water, O                         condensation of the acid with methylamine        -50
CN(C)CNS(=O)(=O)CC(N)=O + water, O → CN(C)CNS(=O)(=O)CC(=O)O + ammonia, N                   hydrolysis of the C(=O)-N bond                   19
C=Cc1ccc(Cl)nc1 + chlorine, ClCl → C=Cc1ccc(Cl)nc1Cl + hydrogen chloride, Cl                chlorination of the aromatic ring                -123
CC(=O)Nc1ccncn1 + nitric acid, O[N+](=O)[O-] → CC(=O)Nc1cc([N+](=O)[O-])ncn1 + water, O     nitration of the aromatic ring with nitric acid  -110